Calculated electron affinities of radicals (isolated molecules, 298.15 K, machine-learned potential, ±0.5 kcal/mol)

radical,anion,electron affinity (kcal/mol)
[CH2]S(=O)(=O)Oc1ccccn1,[CH2-]S(=O)(=O)Oc1ccccn1,63.3